Computed conformers of NC(=O)C/C=N/CC=O (gas phase, atoms numbered as in the SMILES, hydrogens last, machine-learned potential, ±0.4 kJ/mol)

conformer	shape	relative energy (kJ/mol)
1	H10-N1-C2-O3 177°; N1-C2-C4-C5 -31°; C2-C4-C5-N6 101°; C5-N6-C7-C8 96°; N6-C7-C8-O9 -14°; hydrogen bond N1-H···O9 2.17 Å	0.00
2	H10-N1-C2-O3 171°; N1-C2-C4-C5 14°; C2-C4-C5-N6 -6°; C5-N6-C7-C8 -125°; N6-C7-C8-O9 152°; hydrogen bond N1-H···N6 1.99 Å	7.13
3	H10-N1-C2-O3 7°; N1-C2-C4-C5 25°; C2-C4-C5-N6 -15°; C5-N6-C7-C8 78°; N6-C7-C8-O9 -18°; hydrogen bond N1-H···N6 1.99 Å	9.04
4	H10-N1-C2-O3 -5°; N1-C2-C4-C5 -137°; C2-C4-C5-N6 132°; C5-N6-C7-C8 131°; N6-C7-C8-O9 -157°	11.48